Computed positions (Å), molecules relaxed and distorted. Atoms in the order of the SMILES, hydrogens last

# Nc1ccc(/C(O)=C/C(=O)COC(F)(F)F)cc1

Relaxed:
atom,x (Å),y (Å),z (Å)
N1,4.358,2.434,-1.845
C2,3.256,1.631,-1.606
C3,2.290,2.010,-0.666
C4,1.219,1.183,-0.385
C5,1.075,-0.050,-1.030
C6,-0.043,-0.949,-0.742
O7,-0.114,-2.010,-1.526
C8,-0.962,-0.751,0.264
C9,-2.003,-1.699,0.464
O10,-2.154,-2.726,-0.223
C11,-3.010,-1.514,1.576
O12,-2.804,-0.258,2.229
C13,-3.608,-0.029,3.274
F14,-4.902,-0.051,2.939
F15,-3.450,-0.930,4.250
F16,-3.323,1.164,3.760
C17,2.038,-0.422,-1.972
C18,3.112,0.401,-2.256
H19,4.245,3.406,-1.621
H20,4.817,2.290,-2.729
H21,2.387,2.960,-0.156
H22,0.486,1.513,0.336
H23,-0.903,-2.534,-1.216
H24,-0.894,0.101,0.915
H25,-4.010,-1.557,1.146
H26,-2.889,-2.333,2.285
H27,1.935,-1.368,-2.482
H28,3.852,0.093,-2.983

537.7 kJ/mol higher:
atom,x (Å),y (Å),z (Å)
N1,4.366,2.440,-1.902
C2,3.343,1.618,-1.634
C3,2.253,2.061,-0.670
C4,1.248,1.112,-0.332
C5,1.152,-0.034,-1.027
C6,-0.027,-1.038,-0.742
O7,-0.146,-1.993,-1.555
C8,-1.020,-0.812,0.225
C9,-1.968,-1.644,0.489
O10,-2.071,-2.699,-0.186
C11,-3.042,-1.463,1.611
O12,-2.730,-0.225,2.157
C13,-3.629,-0.102,3.376
F14,-4.975,-0.085,2.900
F15,-3.523,-0.944,4.350
F16,-3.303,1.096,3.830
C17,2.115,-0.328,-2.016
C18,3.005,0.341,-2.307
H19,4.248,3.285,-1.459
H20,4.817,2.335,-2.685
H21,2.319,2.930,-0.095
H22,0.492,1.492,0.349
H23,-0.879,-2.404,-1.171
H24,-0.802,0.087,0.819
H25,-3.965,-1.610,1.289
H26,-2.986,-2.310,2.320
H27,1.994,-1.432,-2.435
H28,3.919,0.087,-3.021

# N#CCC(=C=O)Cc1ccc([N+](=O)[O-])cc1

15.7 kJ/mol higher:
atom,x (Å),y (Å),z (Å)
N1,1.123,-0.791,3.748
C2,0.552,-1.337,2.903
C3,-0.135,-1.982,1.778
C4,0.815,-2.188,0.623
C5,0.968,-3.388,0.107
O6,1.105,-4.442,-0.365
C7,1.589,-1.010,0.075
C8,0.662,0.098,-0.363
C9,0.523,1.251,0.409
C10,-0.351,2.261,0.024
C11,-1.081,2.093,-1.139
N12,-2.005,3.156,-1.556
O13,-2.054,4.166,-0.870
O14,-2.669,2.963,-2.564
C15,-0.970,0.957,-1.928
C16,-0.094,-0.039,-1.528
H17,-0.563,-2.924,2.116
H18,-0.960,-1.332,1.480
H19,2.204,-1.334,-0.764
H20,2.263,-0.635,0.847
H21,1.156,1.369,1.409
H22,-0.471,3.161,0.608
H23,-1.558,0.873,-2.828
H24,0.005,-0.935,-2.126

Relaxed:
atom,x (Å),y (Å),z (Å)
N1,1.123,-0.791,3.748
C2,0.552,-1.337,2.903
C3,-0.135,-1.982,1.778
C4,0.815,-2.188,0.623
C5,0.968,-3.388,0.107
O6,1.105,-4.442,-0.365
C7,1.589,-1.010,0.075
C8,0.662,0.098,-0.363
C9,0.523,1.251,0.409
C10,-0.351,2.261,0.024
C11,-1.081,2.093,-1.139
N12,-2.005,3.156,-1.556
O13,-2.054,4.166,-0.870
O14,-2.669,2.963,-2.564
C15,-0.970,0.957,-1.928
C16,-0.094,-0.039,-1.528
H17,-0.563,-2.924,2.116
H18,-0.960,-1.332,1.480
H19,2.204,-1.334,-0.764
H20,2.263,-0.635,0.847
H21,1.099,1.359,1.318
H22,-0.471,3.161,0.608
H23,-1.558,0.873,-2.828
H24,0.005,-0.935,-2.126

# c1ccc(Oc2cc(-c3ccccc3)[nH]n2)cc1

246.7 kJ/mol higher:
atom,x (Å),y (Å),z (Å)
C1,-3.912,0.895,-2.897
C2,-3.277,-0.171,-2.423
C3,-2.703,-0.052,-1.203
C4,-2.805,1.196,-0.443
O5,-2.336,1.394,0.769
C6,-1.235,0.672,1.091
C7,0.083,0.532,0.442
C8,0.857,-0.246,1.248
C9,2.258,-0.706,1.176
C10,3.090,-0.689,2.179
C11,4.417,-1.149,1.993
C12,4.851,-1.560,0.775
C13,3.930,-1.552,-0.312
C14,2.638,-1.055,-0.180
N15,0.200,-0.269,2.421
N16,-1.104,0.286,2.320
C17,-3.427,2.271,-1.009
C18,-4.173,2.066,-2.303
H19,-4.401,0.785,-3.931
H20,-3.155,-1.202,-2.894
H21,-2.155,-0.834,-0.704
H22,0.271,0.885,-0.569
H23,2.755,-0.278,3.167
H24,5.107,-1.129,2.907
H25,5.797,-1.917,0.642
H26,4.307,-1.895,-1.306
H27,1.993,-1.113,-0.903
H28,0.486,-0.846,3.211
H29,-3.515,3.125,-0.479
H30,-4.658,2.987,-2.711

Relaxed:
atom,x (Å),y (Å),z (Å)
C1,-3.981,0.870,-2.975
C2,-3.282,-0.187,-2.408
C3,-2.694,-0.060,-1.153
C4,-2.806,1.149,-0.475
O5,-2.295,1.350,0.787
C6,-1.175,0.669,1.134
C7,0.003,0.473,0.385
C8,0.851,-0.180,1.259
C9,2.225,-0.655,1.103
C10,3.100,-0.681,2.191
C11,4.403,-1.138,2.036
C12,4.849,-1.565,0.790
C13,3.986,-1.533,-0.300
C14,2.681,-1.086,-0.145
N15,0.160,-0.315,2.417
N16,-1.094,0.181,2.359
C17,-3.508,2.214,-1.028
C18,-4.096,2.069,-2.277
H19,-4.437,0.761,-3.948
H20,-3.196,-1.126,-2.936
H21,-2.163,-0.886,-0.705
H22,0.212,0.790,-0.620
H23,2.773,-0.314,3.156
H24,5.071,-1.149,2.884
H25,5.865,-1.914,0.668
H26,4.327,-1.867,-1.270
H27,2.002,-1.080,-0.988
H28,0.442,-0.820,3.236
H29,-3.581,3.136,-0.470
H30,-4.641,2.897,-2.707

# CC(=O)C/C=C\OCCC(=O)O

515.0 kJ/mol higher:
atom,x (Å),y (Å),z (Å)
C1,2.666,-1.734,0.296
C2,1.085,-1.507,0.312
O3,0.760,-1.247,-0.904
C4,0.460,-1.294,1.746
C5,-1.011,-0.762,1.532
C6,-1.211,0.422,1.031
O7,-0.233,1.161,0.771
C8,-0.509,2.297,0.040
C9,-0.416,1.869,-1.549
C10,-1.746,1.035,-1.806
O11,-2.879,1.614,-2.118
O12,-1.710,-0.356,-1.858
H13,3.275,-1.010,0.692
H14,2.766,-2.648,0.929
H15,2.989,-2.046,-0.577
H16,0.323,-2.392,1.895
H17,1.087,-0.871,2.326
H18,-1.847,-1.570,1.632
H19,-2.175,0.571,1.159
H20,0.415,2.899,-0.091
H21,-1.328,2.845,0.064
H22,0.462,1.072,-1.671
H23,-0.430,2.656,-2.158
H24,-0.889,-0.705,-1.696

Relaxed:
atom,x (Å),y (Å),z (Å)
C1,2.641,-1.859,0.350
C2,1.185,-1.503,0.230
O3,0.686,-1.292,-0.857
C4,0.424,-1.419,1.539
C5,-0.964,-0.873,1.447
C6,-1.200,0.388,1.095
O7,-0.169,1.245,0.861
C8,-0.451,2.270,-0.088
C9,-0.462,1.738,-1.514
C10,-1.752,1.002,-1.837
O11,-2.788,1.595,-1.989
O12,-1.693,-0.327,-1.945
H13,3.174,-1.000,0.762
H14,2.782,-2.688,1.042
H15,3.047,-2.103,-0.624
H16,0.423,-2.427,1.961
H17,1.042,-0.820,2.214
H18,-1.809,-1.510,1.654
H19,-2.198,0.799,0.989
H20,0.347,2.997,0.033
H21,-1.406,2.747,0.145
H22,0.417,1.117,-1.676
H23,-0.425,2.589,-2.193
H24,-0.848,-0.667,-1.599